**Enthalpies of isomers of C3H6FNO3S, computed (gas phase, 298.15 K, ±0.4 kcal/mol)**

isomer,enthalpy above the lowest of these (kcal/mol)
CS(=O)(=O)C/C(F)=N/O,31.7
O=CCS(=O)(=O)NCF,0.0
CS(=O)(=O)[C@@H](CF)N=O,55.1
C[S@@](=O)[C@@H](F)C[N+](=O)[O-],70.0